Bond dissociation enthalpies, calculated (isolated molecules, 298.15 K, from a machine-learned potential, ±0.5 kcal/mol)

CC(=O)CC(C)(O)C#N:

| bond | radicals formed | bond dissociation enthalpy (kcal/mol) |
| --- | --- | --- |
| C-C | [CH3] + CC(O)(C#N)C[C]=O | 87.3 |
| C-C | C[C]=O + [CH2]C(C)(O)C#N | 87.1 |
| C-C | [CH2]C(C)=O + C[C](O)C#N | 73.6 |
| C-C | CC(=O)C[C](O)C#N + [CH3] | 78.7 |
| C-O | C[C](C#N)CC(C)=O + [OH] | 87.4 |
| C-C | C[C](O)CC(C)=O + [C]#N | 111.9 |
| C-H | [CH2]C(=O)CC(C)(O)C#N + [H] | 96.4 |
| C-H | CC(=O)[CH]C(C)(O)C#N + [H] | 96.0 |
| C-H | [CH2]C(O)(C#N)CC(C)=O + [H] | 104.4 |
| O-H | CC(=O)CC(C)([O])C#N + [H] | 111.8 |

CCNC(=O)CC(=O)O:

| bond | radicals formed | bond dissociation enthalpy (kcal/mol) |
| --- | --- | --- |
| C-C | [CH3] + [CH2]NC(=O)CC(=O)O | 84.6 |
| C-N | [CH2]C + [NH]C(=O)CC(=O)O | 98.4 |
| C-N | CC[NH] + O=[C]CC(=O)O | 100.2 |
| C-C | CCN[C]=O + [CH2]C(=O)O | 84.3 |
| C-C | [CH2]C(=O)NCC + O=[C]O | 89.8 |
| C-O | CCNC(=O)C[C]=O + [OH] | 110.1 |
| C-H | [CH2]CNC(=O)CC(=O)O + [H] | 102.3 |
| C-H | C[CH]NC(=O)CC(=O)O + [H] | 92.8 |
| N-H | CC[N]C(=O)CC(=O)O + [H] | 108.7 |
| C-H | CCNC(=O)[CH]C(=O)O + [H] | 92.7 |
| O-H | CCNC(=O)CC([O])=O + [H] | 111.3 |

C=CC1CCCC(C)C1:

| bond | radicals formed | bond dissociation enthalpy (kcal/mol) |
| --- | --- | --- |
| C-C | [CH]=C + CC1C[CH]CCC1 | 99.8 |
| C-C | C=CC1C[CH]CCC1 + [CH3] | 89.2 |
| C-H | [CH]=CC1CCCC(C)C1 + [H] | 111.0 |
| C-H | C=[C]C1CCCC(C)C1 + [H] | 107.8 |
| C-H | C=C[C]1CCCC(C)C1 + [H] | 83.6 |
| C-H | C=CC1[CH]CCC(C)C1 + [H] | 99.4 |
| C-H | C=CC1C[CH]CC(C)C1 + [H] | 98.9 |
| C-H | C=CC1CC[CH]C(C)C1 + [H] | 99.3 |
| C-H | C=CC1CCC[C](C)C1 + [H] | 97.2 |
| C-H | [CH2]C1CCCC(C=C)C1 + [H] | 102.0 |
| C-H | C=CC1[CH]C(C)CCC1 + [H] | 99.7 |